## Enthalpies of homolysis, computed (isolated molecules, 298.15 K, some bonds left out, machine-learned potential, ±0.5 kcal/mol)

### CC(=O)NCNc1cccc(O)c1

bond: radicals formed | enthalpy of homolysis (kcal/mol)
C-N: [CH2]NC(C)=O + [NH]c1cccc(O)c1 | 69.9
O-H: CC(=O)NCNc1cccc([O])c1 + hydrogen atom, [H] | 85.6
C-C: methyl radical, [CH3] + O=[C]NCNc1cccc(O)c1 | 88.7
N-H: CC(=O)NC[N]c1cccc(O)c1 + hydrogen atom, [H] | 89.4
C-N: CC([NH])=O + [CH2]Nc1cccc(O)c1 | 89.8
C-H: CC(=O)N[CH]Nc1cccc(O)c1 + hydrogen atom, [H] | 93.0
C-N: acetyl radical, C[C]=O + [NH]CNc1cccc(O)c1 | 97.7
C-H: [CH2]C(=O)NCNc1cccc(O)c1 + hydrogen atom, [H] | 98.4
C-N: CC(=O)NC[NH] + Oc1c[c]ccc1 | 102.1
N-H: CC(=O)[N]CNc1cccc(O)c1 + hydrogen atom, [H] | 108.3
C-O: CC(=O)NCNc1c[c]ccc1 + hydroxyl radical, [OH] | 110.9
C-H: CC(=O)NCNc1[c]ccc(O)c1 + hydrogen atom, [H] | 112.3
C-H: CC(=O)NCNc1[c]c(O)ccc1 + hydrogen atom, [H] | 112.5
C-H: CC(=O)NCNc1cc[c]c(O)c1 + hydrogen atom, [H] | 113.9

### C#Cc1nc(CCO)cs1

C-C: C#Cc1nc([CH2])cs1 + [CH2]O | 78.1
C-H: C#Cc1nc([CH]CO)cs1 + hydrogen atom, [H] | 90.3
C-H: C#Cc1nc(C[CH]O)cs1 + hydrogen atom, [H] | 94.2
C-O: C#Cc1nc(C[CH2])cs1 + hydroxyl radical, [OH] | 97.0
O-H: C#Cc1nc(CC[O])cs1 + hydrogen atom, [H] | 107.0
C-C: C#Cc1n[c]cs1 + [CH2]CO | 109.1
C-H: C#Cc1nc(CCO)[c]s1 + hydrogen atom, [H] | 118.7
C-H: [C]#Cc1nc(CCO)cs1 + hydrogen atom, [H] | 131.5
C-C: [C]#C + OCCc1cs[c]n1 | 137.5

### C[SiH2][N+](=O)[O-]

N-Si: C[SiH2] + O=[N+][O-] | 68.6
Si-H: C[SiH][N+](=O)[O-] + hydrogen atom, [H] | 93.4
C-Si: methyl radical, [CH3] + O=[N+]([O-])[SiH2] | 93.7
C-H: [CH2][SiH2][N+](=O)[O-] + hydrogen atom, [H] | 102.2

### C#CCC(=O)OCC(C)=O

C-C: C#C[CH2] + CC(=O)CO[C]=O | 81.5
C-C: C#CCC(=O)O[CH2] + acetyl radical, C[C]=O | 82.0
C-O: C#CCC([O])=O + [CH2]C(C)=O | 82.5
C-C: C#CCC(=O)OC[C]=O + methyl radical, [CH3] | 85.9
C-H: C#C[CH]C(=O)OCC(C)=O + hydrogen atom, [H] | 86.0
C-H: C#CCC(=O)O[CH]C(C)=O + hydrogen atom, [H] | 90.5
C-H: C#CCC(=O)OCC([CH2])=O + hydrogen atom, [H] | 96.8
C-O: C#CC[C]=O + CC(=O)C[O] | 99.1
C-C: [C]#C + [CH2]C(=O)OCC(C)=O | 118.8
C-H: [C]#CCC(=O)OCC(C)=O + hydrogen atom, [H] | 133.7